## Conformers, calculated (isolated molecules, atoms numbered as in the SMILES, hydrogens last, machine-learned potential, ±0.1 kcal/mol)

### C[C@@H](CN)O[C@H]1CCCCC[C@@]2(C)CCN[C@@H]12

conformer: shape | relative energy (kcal/mol)
- 1: C1-C2-C3-N4 -177°; C2-C3-N4-H24 -62°; C1-C2-O5-C6 85°; C2-O5-C6-C7 83° | 0.00
- 2: C1-C2-C3-N4 -60°; C2-C3-N4-H24 -169°; C1-C2-O5-C6 85°; C2-O5-C6-C7 90° | 1.02
- 3: C1-C2-C3-N4 -64°; C2-C3-N4-H24 -74°; C1-C2-O5-C6 85°; C2-O5-C6-C7 90° | 1.50
- 4: C1-C2-C3-N4 -179°; C2-C3-N4-H24 -65°; C1-C2-O5-C6 106°; C2-O5-C6-C7 130° | 1.96
- 5: C1-C2-C3-N4 -173°; C2-C3-N4-H24 -47°; C1-C2-O5-C6 -55°; C2-O5-C6-C7 108° | 2.12

### C[C@@H](CN)OCS(=O)(=O)c1nnc(Br)nc1NC(=O)c1nc[nH]n1

- 1: C1-C2-C3-N4 -176°; C2-C3-N4-H31 -163°; C1-C2-O5-C6 149°; C2-O5-C6-S7 -121°; O5-C6-S7-O8 -59°; hydrogen bond N17-H···O8 1.90 Å | 0.00
- 2: C1-C2-C3-N4 63°; C2-C3-N4-H31 -169°; C1-C2-O5-C6 85°; C2-O5-C6-S7 99°; O5-C6-S7-O8 -50°; hydrogen bond N17-H···O8 1.93 Å | 0.21
- 3: C1-C2-C3-N4 66°; C2-C3-N4-H31 56°; C1-C2-O5-C6 79°; C2-O5-C6-S7 -141°; O5-C6-S7-O8 178°; hydrogen bond N17-H···O9 1.95 Å | 0.26
- 4: C1-C2-C3-N4 -81°; C2-C3-N4-H31 -165°; C1-C2-O5-C6 171°; C2-O5-C6-S7 -63°; O5-C6-S7-O8 -33°; hydrogen bond N17-H···O8 1.91 Å | 1.63
- 5: C1-C2-C3-N4 -68°; C2-C3-N4-H31 63°; C1-C2-O5-C6 157°; C2-O5-C6-S7 -122°; O5-C6-S7-O8 -59°; hydrogen bond N17-H···O8 1.91 Å | 2.02

### C[C@@H](CN)ON(C(=O)Nc1nsc(C(F)(F)F)n1)c1nnns1

- 1: C1-C2-C3-N4 -176°; C2-C3-N4-H30 -55°; C1-C2-O5-N6 74°; C2-O5-N6-C7 -118°; O5-N6-C7-O8 -172° | 0.00
- 2: C1-C2-C3-N4 54°; C2-C3-N4-H30 77°; C1-C2-O5-N6 163°; C2-O5-N6-C7 106°; O5-N6-C7-O8 -11°; hydrogen bond N4-H···O8 2.20 Å; hydrogen bond N9-H···N20 1.89 Å | 1.51
- 3: C1-C2-C3-N4 -65°; C2-C3-N4-H30 85°; C1-C2-O5-N6 169°; C2-O5-N6-C7 -101°; O5-N6-C7-O8 -172° | 2.29
- 4: C1-C2-C3-N4 -175°; C2-C3-N4-H30 -52°; C1-C2-O5-N6 74°; C2-O5-N6-C7 87°; O5-N6-C7-O8 -10°; hydrogen bond N9-H···N20 1.89 Å | 2.70
- 5: C1-C2-C3-N4 -67°; C2-C3-N4-H30 -77°; C1-C2-O5-N6 69°; C2-O5-N6-C7 85°; O5-N6-C7-O8 -13°; hydrogen bond N9-H···N20 1.89 Å | 3.18

### C[C@@H](CN)Oc1cc(Cl)cnc1Cl

- 1: C1-C2-C3-N4 180°; C2-C3-N4-H20 -74°; C1-C2-O5-C6 124°; C2-O5-C6-C7 35° | 0.00
- 2: C1-C2-C3-N4 63°; C2-C3-N4-H20 -64°; C1-C2-O5-C6 76°; C2-O5-C6-C7 5° | 0.18
- 3: C1-C2-C3-N4 -70°; C2-C3-N4-H20 -164°; C1-C2-O5-C6 160°; C2-O5-C6-C7 -2° | 0.54
- 4: C1-C2-C3-N4 -178°; C2-C3-N4-H20 -54°; C1-C2-O5-C6 73°; C2-O5-C6-C7 -103° | 0.60
- 5: C1-C2-C3-N4 -173°; C2-C3-N4-H20 -58°; C1-C2-O5-C6 71°; C2-O5-C6-C7 -103° | 1.03